**Enthalpies of homolysis (computed, gas phase, 298.15 K, from a machine-learned potential, ±0.6 kcal/mol)**

N#CCC(O)C=CC=O:

bond: radicals formed | enthalpy of homolysis (kcal/mol)
C-C: [C]#N + [CH2]C(O)C=CC=O | 120.8
C-H: N#CCC(O)C=[C]C=O + hydrogen atom, [H] | 110.8
O-H: N#CCC([O])C=CC=O + hydrogen atom, [H] | 108.6
C-H: N#CCC(O)[C]=CC=O + hydrogen atom, [H] | 108.6
C-C: N#CC[CH]O + [CH]=CC=O | 98.9
C-C: [CH]=CC(O)CC#N + formyl radical, [CH]=O | 97.1
C-H: N#C[CH]C(O)C=CC=O + hydrogen atom, [H] | 95.1
C-H: N#CCC(O)C=C[C]=O + hydrogen atom, [H] | 91.1
C-O: N#CC[CH]C=CC=O + hydroxyl radical, [OH] | 79.8
C-H: N#CC[C](O)C=CC=O + hydrogen atom, [H] | 67.3
C-C: [CH2]C#N + O=CC=C[CH]O | 51.8

N#Cc1ccc(C(O)C=CC(=O)CF)cc1:

C-C: [C]#N + O=C(C=CC(O)c1cc[c]cc1)CF | 133.5
C-H: N#Cc1[c]cc(C(O)C=CC(=O)CF)cc1 + hydrogen atom, [H] | 114.6
C-H: N#Cc1c[c]c(C(O)C=CC(=O)CF)cc1 + hydrogen atom, [H] | 113.0
C-H: N#Cc1ccc(C(O)C=[C]C(=O)CF)cc1 + hydrogen atom, [H] | 108.7
O-H: N#Cc1ccc(C([O])C=CC(=O)CF)cc1 + hydrogen atom, [H] | 108.2
C-H: N#Cc1ccc(C(O)[C]=CC(=O)CF)cc1 + hydrogen atom, [H] | 107.5
C-F: [CH2]C(=O)C=CC(O)c1ccc(C#N)cc1 + fluorine atom, [F] | 103.7
C-C: [CH]=CC(O)c1ccc(C#N)cc1 + O=[C]CF | 97.1
C-H: N#Cc1ccc(C(O)C=CC(=O)[CH]F)cc1 + hydrogen atom, [H] | 90.1
C-C: N#Cc1ccc([CH]O)cc1 + [CH]=CC(=O)CF | 85.0
C-C: N#Cc1ccc(C(O)C=C[C]=O)cc1 + [CH2]F | 83.4
C-C: N#Cc1cc[c]cc1 + O=C(C=C[CH]O)CF | 79.0
C-O: N#Cc1ccc([CH]C=CC(=O)CF)cc1 + hydroxyl radical, [OH] | 71.2
C-H: N#Cc1ccc([C](O)C=CC(=O)CF)cc1 + hydrogen atom, [H] | 62.0

N#Cc1ccc(C(O)C=CC(=O)S)cc1:

C-C: [C]#N + O=C(S)C=CC(O)c1cc[c]cc1 | 133.3
C-H: N#Cc1[c]cc(C(O)C=CC(=O)S)cc1 + hydrogen atom, [H] | 114.5
C-H: N#Cc1c[c]c(C(O)C=CC(=O)S)cc1 + hydrogen atom, [H] | 113.5
C-H: N#Cc1ccc(C(O)C=[C]C(=O)S)cc1 + hydrogen atom, [H] | 110.4
C-H: N#Cc1ccc(C(O)[C]=CC(=O)S)cc1 + hydrogen atom, [H] | 108.0
O-H: N#Cc1ccc(C([O])C=CC(=O)S)cc1 + hydrogen atom, [H] | 108.0
C-C: [CH]=CC(O)c1ccc(C#N)cc1 + O=[C]S | 93.3
S-H: N#Cc1ccc(C(O)C=CC(=O)[S])cc1 + hydrogen atom, [H] | 88.8
C-C: N#Cc1ccc([CH]O)cc1 + [CH]=CC(=O)S | 84.3
C-S: N#Cc1ccc(C(O)C=C[C]=O)cc1 + sulfanyl radical, [SH] | 74.8
C-O: N#Cc1ccc([CH]C=CC(=O)S)cc1 + hydroxyl radical, [OH] | 74.0
C-C: N#Cc1cc[c]cc1 + O=C(S)C=C[CH]O | 72.8
C-H: N#Cc1ccc([C](O)C=CC(=O)S)cc1 + hydrogen atom, [H] | 64.1

N#Cc1ccc(C(O)C=CC=O)cc1:

C-C: [C]#N + O=CC=CC(O)c1cc[c]cc1 | 133.0
C-H: N#Cc1[c]cc(C(O)C=CC=O)cc1 + hydrogen atom, [H] | 114.7
C-H: N#Cc1c[c]c(C(O)C=CC=O)cc1 + hydrogen atom, [H] | 113.5
C-H: N#Cc1ccc(C(O)C=[C]C=O)cc1 + hydrogen atom, [H] | 110.0
C-H: N#Cc1ccc(C(O)[C]=CC=O)cc1 + hydrogen atom, [H] | 108.6
O-H: N#Cc1ccc(C([O])C=CC=O)cc1 + hydrogen atom, [H] | 107.8
C-C: [CH]=CC(O)c1ccc(C#N)cc1 + formyl radical, [CH]=O | 96.6
C-H: N#Cc1ccc(C(O)C=C[C]=O)cc1 + hydrogen atom, [H] | 90.8
C-C: N#Cc1ccc([CH]O)cc1 + [CH]=CC=O | 84.4
C-O: N#Cc1ccc([CH]C=CC=O)cc1 + hydroxyl radical, [OH] | 73.7
C-C: N#Cc1cc[c]cc1 + O=CC=C[CH]O | 71.2
C-H: N#Cc1ccc([C](O)C=CC=O)cc1 + hydrogen atom, [H] | 62.9

NC(=O)C(=O)C=CC(O)CO:

N-H: [NH]C(=O)C(=O)C=CC(O)CO + hydrogen atom, [H] | 117.9
C-H: NC(=O)C(=O)C=[C]C(O)CO + hydrogen atom, [H] | 107.4
O-H: NC(=O)C(=O)C=CC([O])CO + hydrogen atom, [H] | 107.2
O-H: NC(=O)C(=O)C=CC(O)C[O] + hydrogen atom, [H] | 106.0
C-H: NC(=O)C(=O)[C]=CC(O)CO + hydrogen atom, [H] | 105.7
C-C: NC(=O)[C]=O + [CH]=CC(O)CO | 101.3
C-N: amino radical, [NH2] + O=[C]C(=O)C=CC(O)CO | 100.7
C-C: [CH]=CC(=O)C(N)=O + O[CH]CO | 97.7
C-O: [CH2]C(O)C=CC(=O)C(N)=O + hydroxyl radical, [OH] | 96.6
C-H: NC(=O)C(=O)C=CC(O)[CH]O + hydrogen atom, [H] | 96.0
C-C: N[C]=O + O=[C]C=CC(O)CO | 79.5
C-O: NC(=O)C(=O)C=C[CH]CO + hydroxyl radical, [OH] | 79.2
C-H: NC(=O)C(=O)C=C[C](O)CO + hydrogen atom, [H] | 66.7
C-C: NC(=O)C(=O)C=C[CH]O + [CH2]O | 55.9

NC(=O)C(=O)C=CC(O)c1ccc(Cl)cc1:

N-H: [NH]C(=O)C(=O)C=CC(O)c1ccc(Cl)cc1 + hydrogen atom, [H] | 116.9
C-H: NC(=O)C(=O)C=CC(O)c1c[c]c(Cl)cc1 + hydrogen atom, [H] | 114.6
C-H: NC(=O)C(=O)C=CC(O)c1[c]cc(Cl)cc1 + hydrogen atom, [H] | 113.0
C-H: NC(=O)C(=O)[C]=CC(O)c1ccc(Cl)cc1 + hydrogen atom, [H] | 109.5
C-H: NC(=O)C(=O)C=[C]C(O)c1ccc(Cl)cc1 + hydrogen atom, [H] | 108.2
O-H: NC(=O)C(=O)C=CC([O])c1ccc(Cl)cc1 + hydrogen atom, [H] | 107.5
C-C: NC(=O)[C]=O + [CH]=CC(O)c1ccc(Cl)cc1 | 101.6
C-N: amino radical, [NH2] + O=[C]C(=O)C=CC(O)c1ccc(Cl)cc1 | 100.7
C-Cl: NC(=O)C(=O)C=CC(O)c1cc[c]cc1 + chlorine atom, [Cl] | 96.9
C-C: [CH]=CC(=O)C(N)=O + O[CH]c1ccc(Cl)cc1 | 85.9
C-C: N[C]=O + O=[C]C=CC(O)c1ccc(Cl)cc1 | 79.5
C-O: NC(=O)C(=O)C=C[CH]c1ccc(Cl)cc1 + hydroxyl radical, [OH] | 72.1
C-C: NC(=O)C(=O)C=C[CH]O + Clc1cc[c]cc1 | 70.3
C-H: NC(=O)C(=O)C=C[C](O)c1ccc(Cl)cc1 + hydrogen atom, [H] | 61.2

NC(=O)C(=O)C=CCO:

N-H: [NH]C(=O)C(=O)C=CCO + hydrogen atom, [H] | 117.2
C-H: NC(=O)C(=O)C=[C]CO + hydrogen atom, [H] | 107.4
C-H: NC(=O)C(=O)[C]=CCO + hydrogen atom, [H] | 106.7
O-H: NC(=O)C(=O)C=CC[O] + hydrogen atom, [H] | 106.0
C-C: NC(=O)[C]=O + [CH]=CCO | 101.8
C-N: amino radical, [NH2] + O=[C]C(=O)C=CCO | 100.9
C-C: [CH]=CC(=O)C(N)=O + [CH2]O | 98.5
C-C: N[C]=O + O=[C]C=CCO | 79.6
C-O: [CH2]C=CC(=O)C(N)=O + hydroxyl radical, [OH] | 75.0
C-H: NC(=O)C(=O)C=C[CH]O + hydrogen atom, [H] | 66.1

NC(=O)C(O)C=CC=O:

N-H: [NH]C(=O)C(O)C=CC=O + hydrogen atom, [H] | 115.5
C-H: NC(=O)C(O)[C]=CC=O + hydrogen atom, [H] | 109.5
C-H: NC(=O)C(O)C=[C]C=O + hydrogen atom, [H] | 108.9
O-H: NC(=O)C([O])C=CC=O + hydrogen atom, [H] | 108.0
C-N: amino radical, [NH2] + O=[C]C(O)C=CC=O | 104.0
C-C: [CH]=CC(O)C(N)=O + formyl radical, [CH]=O | 98.4
C-H: NC(=O)C(O)C=C[C]=O + hydrogen atom, [H] | 91.7
C-C: NC(=O)[CH]O + [CH]=CC=O | 89.5
C-O: NC(=O)[CH]C=CC=O + hydroxyl radical, [OH] | 79.9
C-H: NC(=O)[C](O)C=CC=O + hydrogen atom, [H] | 67.5
C-C: N[C]=O + O=CC=C[CH]O | 58.9